## Conformers (computed, gas phase, atoms numbered as in the SMILES, hydrogens last, from a machine-learned potential, ±0.4 kJ/mol)

### NC(=O)c1noc(CO)n1

conformer,shape,relative energy (kJ/mol)
1,H11-N1-C2-O3 177°; N1-C2-C4-N5 5°; O6-C7-C8-O9 -167°; C7-C8-O9-H15 -23°; hydrogen bond O9-H···N10 2.24 Å,0.0
2,H11-N1-C2-O3 -179°; N1-C2-C4-N5 -178°; O6-C7-C8-O9 166°; C7-C8-O9-H15 32°,2.0
3,H11-N1-C2-O3 0°; N1-C2-C4-N5 -178°; O6-C7-C8-O9 52°; C7-C8-O9-H15 -65°,4.3
4,H11-N1-C2-O3 -179°; N1-C2-C4-N5 0°; O6-C7-C8-O9 -48°; C7-C8-O9-H15 64°,5.9
5,H11-N1-C2-O3 -179°; N1-C2-C4-N5 2°; O6-C7-C8-O9 -52°; C7-C8-O9-H15 173°,10.6

### NC(=O)c1nonc1Br

conformer,shape,relative energy (kJ/mol)
1,H10-N1-C2-O3 180°; N1-C2-C4-N5 0°,0.0
2,H10-N1-C2-O3 1°; N1-C2-C4-N5 -179°,17.7

### NC(=O)c1nscc1C(=O)[C@@H]1CC[C@H]2CCCC[C@H]2CC1

conformer,shape,relative energy (kJ/mol)
1,H22-N1-C2-O3 173°; N1-C2-C4-N5 11°; C7-C8-C9-O10 53°; C8-C9-C11-C12 -146°; C13 on C14 axial; C20 on C19 equatorial,0.0
2,H22-N1-C2-O3 -173°; N1-C2-C4-N5 -10°; C7-C8-C9-O10 -55°; C8-C9-C11-C12 -88°; C13 on C14 axial; C20 on C19 equatorial,0.2
3,H22-N1-C2-O3 169°; N1-C2-C4-N5 18°; C7-C8-C9-O10 43°; C8-C9-C11-C12 -172°; C13 on C14 axial; C20 on C19 equatorial,4.5
4,H22-N1-C2-O3 -180°; N1-C2-C4-N5 -5°; C7-C8-C9-O10 84°; C8-C9-C11-C12 102°; C13 on C14 equatorial; C20 on C19 axial,11.5

### NC(=O)c1occc1SCn1nnc(C(F)(F)F)n1

conformer,shape,relative energy (kJ/mol)
1,H20-N1-C2-O3 -174°; N1-C2-C4-O5 -5°; C7-C8-S9-C10 -123°; C8-S9-C10-N11 59°; S9-C10-N11-N12 -97°,0.0
2,H20-N1-C2-O3 -5°; N1-C2-C4-O5 -4°; C7-C8-S9-C10 -126°; C8-S9-C10-N11 62°; S9-C10-N11-N12 89°,0.3
3,H20-N1-C2-O3 4°; N1-C2-C4-O5 5°; C7-C8-S9-C10 124°; C8-S9-C10-N11 -63°; S9-C10-N11-N12 -87°,0.3
4,H20-N1-C2-O3 176°; N1-C2-C4-O5 4°; C7-C8-S9-C10 125°; C8-S9-C10-N11 -61°; S9-C10-N11-N12 96°,0.3
5,H20-N1-C2-O3 4°; N1-C2-C4-O5 5°; C7-C8-S9-C10 125°; C8-S9-C10-N11 -62°; S9-C10-N11-N12 -88°,0.4

### NC(=O)c1onc2ccccc12

conformer,shape,relative energy (kJ/mol)
1,H13-N1-C2-O3 180°; N1-C2-C4-O5 0°,0.0
2,H13-N1-C2-O3 157°; N1-C2-C4-O5 159°,21.4

### NC(=O)c1oncc1C(=O)c1nn[nH]c1[C@@](O)(/C=N\O)[C@@H]1CN1

conformer,shape,relative energy (kJ/mol)
1,H24-N1-C2-O3 -2°; N1-C2-C4-O5 166°; C7-C8-C9-O10 -154°; C8-C9-C11-N12 2°; N14-C15-C16-O17 -152°; hydrogen bond N1-H···O10 1.82 Å; hydrogen bond N14-H···O20 1.95 Å; hydrogen bond O17-H···O10 1.74 Å,0.0
2,H24-N1-C2-O3 172°; N1-C2-C4-O5 26°; C7-C8-C9-O10 -144°; C8-C9-C11-N12 2°; N14-C15-C16-O17 134°; hydrogen bond N14-H···N23 1.92 Å; hydrogen bond O17-H···O10 1.82 Å,0.2
3,H24-N1-C2-O3 -180°; N1-C2-C4-O5 28°; C7-C8-C9-O10 38°; C8-C9-C11-N12 19°; N14-C15-C16-O17 124°; hydrogen bond O17-H···O10 1.91 Å; hydrogen bond O20-H···O3 2.05 Å,1.4
4,H24-N1-C2-O3 -179°; N1-C2-C4-O5 169°; C7-C8-C9-O10 -164°; C8-C9-C11-N12 14°; N14-C15-C16-O17 -3°; hydrogen bond N1-H···O10 1.80 Å; hydrogen bond O17-H···O20 1.82 Å,5.2
5,H24-N1-C2-O3 -2°; N1-C2-C4-O5 27°; C7-C8-C9-O10 38°; C8-C9-C11-N12 10°; N14-C15-C16-O17 -143°; hydrogen bond N14-H···O20 1.95 Å; hydrogen bond O17-H···O10 1.82 Å; hydrogen bond O20-H···N23 1.75 Å,6.6